Conformers, computed (isolated molecules, atoms numbered as in the SMILES, hydrogens last, machine-learned potential, ±0.1 kcal/mol):

CC[C@H]1C[C@H]2CC[C@@H](C(=O)Oc3ccccn3)[C@H]2C1:

conformer	shape	ΔE (kcal/mol)
1	C1-C2-C3-C4 180°; C7-C8-C9-O10 11°; C8-C9-O11-C12 -172°; C9-O11-C12-C13 -92°	0.00
2	C1-C2-C3-C4 64°; C7-C8-C9-O10 11°; C8-C9-O11-C12 -171°; C9-O11-C12-C13 -101°	0.12
3	C1-C2-C3-C4 65°; C7-C8-C9-O10 9°; C8-C9-O11-C12 178°; C9-O11-C12-C13 97°	0.43
4	C1-C2-C3-C4 65°; C7-C8-C9-O10 -165°; C8-C9-O11-C12 172°; C9-O11-C12-C13 94°	1.35
5	C1-C2-C3-C4 -180°; C7-C8-C9-O10 156°; C8-C9-O11-C12 -179°; C9-O11-C12-C13 58°	1.76

CC[C@H]1C[C@H]2CC[C@@H](C(=O)Oc3ccccn3)[C@@H]2C1:

conformer	shape	ΔE (kcal/mol)
1	C1-C2-C3-C4 61°; C7-C8-C9-O10 25°; C8-C9-O11-C12 -169°; C9-O11-C12-C13 -98°	0.00
2	C1-C2-C3-C4 170°; C7-C8-C9-O10 21°; C8-C9-O11-C12 -170°; C9-O11-C12-C13 -84°	0.11
3	C1-C2-C3-C4 170°; C7-C8-C9-O10 22°; C8-C9-O11-C12 -174°; C9-O11-C12-C13 58°	0.40
4	C1-C2-C3-C4 170°; C7-C8-C9-O10 96°; C8-C9-O11-C12 172°; C9-O11-C12-C13 97°	0.55
5	C1-C2-C3-C4 170°; C7-C8-C9-O10 -127°; C8-C9-O11-C12 177°; C9-O11-C12-C13 61°	0.80

CC[C@H]1C[C@H]2CCC[C@@]23[C@@H](N1)[C@H](C(=O)O)[C@@H]3OC:

conformer	shape	ΔE (kcal/mol)
1	C1-C2-C3-C4 179°; C10-C12-C13-O14 -152°; C12-C13-O15-H37 178°; C12-C16-O17-C18 105°; C2 on C3 equatorial; C6 on C5 equatorial; C8 on C9 axial; C16 on C9 axial; C12 on C10 axial	0.00
2	C1-C2-C3-C4 68°; C10-C12-C13-O14 10°; C12-C13-O15-H37 179°; C12-C16-O17-C18 163°; C2 on C3 equatorial; C6 on C5 equatorial; C8 on C9 axial; C16 on C9 axial; C12 on C10 axial	0.14
3	C1-C2-C3-C4 174°; C10-C12-C13-O14 -20°; C12-C13-O15-H37 179°; C12-C16-O17-C18 89°	0.35
4	C1-C2-C3-C4 174°; C10-C12-C13-O14 -175°; C12-C13-O15-H37 -180°; C12-C16-O17-C18 102°	0.86
5	C1-C2-C3-C4 65°; C10-C12-C13-O14 -173°; C12-C13-O15-H37 -180°; C12-C16-O17-C18 102°	1.14